Bonds broken and formed (calculated, gas phase, 298.15 K, bond dissociation enthalpies in kcal/mol, from a machine-learned potential, ±0.5 kcal/mol):

CCC(=O)OCCN + S -> CS + CC(=O)OCCN
Broken: C-C in CCC(=O)OCCN 86.7, S-H in S 90.9
Formed: C-S in CS 74.4, C-H in CC(=O)OCCN 98.5
ΔH = 177.6 - 172.9 = 4.7 kcal/mol

CCC(=O)OCCl + Cl -> O=C(CCl)OCCl + C
Broken: C-C in CCC(=O)OCCl 85.9, Cl-H in Cl 103.0
Formed: C-Cl in O=C(CCl)OCCl 75.3, C-H in C 104.7
ΔH = 188.9 - 180.0 = 8.9 kcal/mol

CCC(=O)OCN + C -> CC(=O)OCN + CC
Broken: C-C in CCC(=O)OCN 92.0, C-H in C 104.7
Formed: C-C in CC(=O)OCN 92.9, C-H in CC 101.0
ΔH = 196.7 - 193.9 = 2.8 kcal/mol